Computed effects of one substituent (isolated molecules, 298.15 K, machine-learned potential, ±3 kJ/mol)

Bond dissociation enthalpy:

{"substituent": "methyl", "molecule": "CCOC(C)=N", "product": "[CH2]C(=N)OCC + [H]", "bond_dissociation_enthalpy_kj_per_mol": 402}
{"substituent": "tert-butyl", "molecule": "CC(=N)OCC(C)(C)C", "product": "[CH2]C(=N)OCC(C)(C)C + [H]", "bond_dissociation_enthalpy_kj_per_mol": 403}
{"substituent": "2-oxopropyl", "molecule": "CC(=N)OCCC(C)=O", "product": "[CH2]C(=N)OCCC(C)=O + [H]", "bond_dissociation_enthalpy_kj_per_mol": 403}
{"substituent": "4-aminophenyl", "molecule": "CC(=N)OCc1ccc(N)cc1", "product": "[CH2]C(=N)OCc1ccc(N)cc1 + [H]", "bond_dissociation_enthalpy_kj_per_mol": 403}
{"substituent": "phenyl", "molecule": "CC(=N)OCc1ccccc1", "product": "[CH2]C(=N)OCc1ccccc1 + [H]", "bond_dissociation_enthalpy_kj_per_mol": 403}
{"substituent": "4-fluorophenyl", "molecule": "CC(=N)OCc1ccc(F)cc1", "product": "[CH2]C(=N)OCc1ccc(F)cc1 + [H]", "bond_dissociation_enthalpy_kj_per_mol": 403}
{"substituent": "trifluoromethoxy", "molecule": "CC(=N)OCOC(F)(F)F", "product": "[CH2]C(=N)OCOC(F)(F)F + [H]", "bond_dissociation_enthalpy_kj_per_mol": 404}
{"substituent": "carboxymethyl", "molecule": "CC(=N)OCCC(=O)O", "product": "[CH2]C(=N)OCCC(=O)O + [H]", "bond_dissociation_enthalpy_kj_per_mol": 405}

{"substituent": "H", "molecule": "c1ccc(-c2ccccc2)cc1", "product": "[c]1ccccc1-c1ccccc1 + [H]", "bond_dissociation_enthalpy_kj_per_mol": 471}
{"substituent": "methoxy", "molecule": "COc1ccccc1-c1ccccc1", "product": "COc1ccc[c]c1-c1ccccc1 + [H]", "bond_dissociation_enthalpy_kj_per_mol": 471}
{"substituent": "aminomethyl", "molecule": "NCc1ccccc1-c1ccccc1", "product": "NCc1ccc[c]c1-c1ccccc1 + [H]", "bond_dissociation_enthalpy_kj_per_mol": 471}
{"substituent": "amino", "molecule": "Nc1ccccc1-c1ccccc1", "product": "Nc1ccc[c]c1-c1ccccc1 + [H]", "bond_dissociation_enthalpy_kj_per_mol": 471}
{"substituent": "isopropyl", "molecule": "CC(C)c1ccccc1-c1ccccc1", "product": "CC(C)c1ccc[c]c1-c1ccccc1 + [H]", "bond_dissociation_enthalpy_kj_per_mol": 471}
{"substituent": "hydroxy", "molecule": "Oc1ccccc1-c1ccccc1", "product": "Oc1ccc[c]c1-c1ccccc1 + [H]", "bond_dissociation_enthalpy_kj_per_mol": 472}
{"substituent": "fluoro", "molecule": "Fc1ccccc1-c1ccccc1", "product": "Fc1ccc[c]c1-c1ccccc1 + [H]", "bond_dissociation_enthalpy_kj_per_mol": 472}
{"substituent": "methoxycarbonyl", "molecule": "COC(=O)c1ccccc1-c1ccccc1", "product": "COC(=O)c1ccc[c]c1-c1ccccc1 + [H]", "bond_dissociation_enthalpy_kj_per_mol": 473}

Deprotonation enthalpy:

{"substituent": "methylsulfonyl", "molecule": "CS(=O)(=O)CNS(=O)(=O)CCc1ccccc1", "product": "CS(=O)(=O)CNS(=O)(=O)[CH-]Cc1ccccc1", "deprotonation_enthalpy_kj_per_mol": 1485}
{"substituent": "acetoxy", "molecule": "CC(=O)OCNS(=O)(=O)CCc1ccccc1", "product": "CC(=O)OCNS(=O)(=O)[CH-]Cc1ccccc1", "deprotonation_enthalpy_kj_per_mol": 1504}
{"substituent": "acetamido", "molecule": "CC(=O)NCNS(=O)(=O)CCc1ccccc1", "product": "CC(=O)NCNS(=O)(=O)[CH-]Cc1ccccc1", "deprotonation_enthalpy_kj_per_mol": 1504}
{"substituent": "cyano", "molecule": "N#CCNS(=O)(=O)CCc1ccccc1", "product": "N#CCNS(=O)(=O)[CH-]Cc1ccccc1", "deprotonation_enthalpy_kj_per_mol": 1504}
{"substituent": "methoxycarbonyl", "molecule": "COC(=O)CNS(=O)(=O)CCc1ccccc1", "product": "COC(=O)CNS(=O)(=O)[CH-]Cc1ccccc1", "deprotonation_enthalpy_kj_per_mol": 1515}
{"substituent": "H", "molecule": "CNS(=O)(=O)CCc1ccccc1", "product": "CNS(=O)(=O)[CH-]Cc1ccccc1", "deprotonation_enthalpy_kj_per_mol": 1524}
{"substituent": "methoxy", "molecule": "COCNS(=O)(=O)CCc1ccccc1", "product": "COCNS(=O)(=O)[CH-]Cc1ccccc1", "deprotonation_enthalpy_kj_per_mol": 1525}
{"substituent": "ethyl", "molecule": "CCCNS(=O)(=O)CCc1ccccc1", "product": "CCCNS(=O)(=O)[CH-]Cc1ccccc1", "deprotonation_enthalpy_kj_per_mol": 1533}